Conformers, computed (isolated molecules, atoms numbered as in the SMILES, hydrogens last, from a machine-learned potential, ±0.004 eV)

**C[Si](C)(C)[C@@H]1CCCCS1**

conformer: shape | relative energy (eV)
1: C1-Si2-C5-C6 -58°; Si2 on C5 equatorial | 0.000
2: C1-Si2-C5-C6 171° | 0.190
3: C1-Si2-C5-C6 -173° | 0.222
4: C1-Si2-C5-C6 -67° | 0.247

**C[Si](C)(C)[C@@H]1CCCCSCC1**

1: C1-Si2-C5-C6 60° | 0.000
2: C1-Si2-C5-C6 -57° | 0.026
3: C1-Si2-C5-C6 56° | 0.059
4: C1-Si2-C5-C6 57° | 0.062
5: C1-Si2-C5-C6 62° | 0.196

**C[Si](C)(C)[C@@H]1CCCCc2ccsc2O1**

1: C1-Si2-C5-C6 -56° | 0.000
2: C1-Si2-C5-C6 -64° | 0.050
3: C1-Si2-C5-C6 178° | 0.134

**C[Si](C)(C)[C@@H]1CCCN[C@@H](OCc2cc3cccnc3cn2)C1**

1: C1-Si2-C5-C6 76°; N9-C10-O11-C12 -62°; C10-O11-C12-C13 -171°; O11-C12-C13-C14 3° | 0.000
2: C1-Si2-C5-C6 -168°; N9-C10-O11-C12 -64°; C10-O11-C12-C13 177°; O11-C12-C13-C14 -4° | 0.009
3: C1-Si2-C5-C6 89°; N9-C10-O11-C12 -67°; C10-O11-C12-C13 -82°; O11-C12-C13-C14 -19° | 0.029
4: C1-Si2-C5-C6 -58°; N9-C10-O11-C12 -63°; C10-O11-C12-C13 88°; O11-C12-C13-C14 68° | 0.067
5: C1-Si2-C5-C6 -47°; N9-C10-O11-C12 -81°; C10-O11-C12-C13 71°; O11-C12-C13-C14 -120° | 0.079

**C[Si](C)(C)[C@@H]1CCCN[C@H](OCc2cc3cccnc3cn2)C1**

1: C1-Si2-C5-C6 -58°; N9-C10-O11-C12 64°; C10-O11-C12-C13 -178°; O11-C12-C13-C14 3° | 0.000
2: C1-Si2-C5-C6 -51°; N9-C10-O11-C12 -45°; C10-O11-C12-C13 97°; O11-C12-C13-C14 18° | 0.125
3: C1-Si2-C5-C6 56°; N9-C10-O11-C12 -60°; C10-O11-C12-C13 171°; O11-C12-C13-C14 -7° | 0.140
4: C1-Si2-C5-C6 68°; N9-C10-O11-C12 166°; C10-O11-C12-C13 -172°; O11-C12-C13-C14 -2° | 0.141

**C[Si](C)(C)[C@@H]1CCCN[C@@H]1/C=N/[C@@H]1CC[C@@H]2OCCC[C@@H]21**

1: C1-Si2-C5-C6 -37°; N9-C10-C11-N12 140°; C11-N12-C13-C14 -118°; Si2 on C5 axial; C11 on C10 equatorial; C15 on C16 axial; C13 on C21 equatorial | 0.000
2: C1-Si2-C5-C6 -40°; N9-C10-C11-N12 143°; C11-N12-C13-C14 -117°; Si2 on C5 axial; C11 on C10 equatorial; C15 on C16 axial; C13 on C21 equatorial | 0.002
3: C1-Si2-C5-C6 80°; N9-C10-C11-N12 8°; C11-N12-C13-C14 -18°; Si2 on C5 axial; C11 on C10 equatorial; C15 on C16 axial; C13 on C21 equatorial | 0.026
4: C1-Si2-C5-C6 -65°; N9-C10-C11-N12 121°; C11-N12-C13-C14 -122° | 0.068